## Conformers (calculated, gas phase, atoms numbered as in the SMILES, hydrogens last, machine-learned potential, ±0.4 kJ/mol)

### CCOCO[C@@H]1C[C@@H]1C

conformer	shape	energy above the lowest (kJ/mol)
1	C1-C2-O3-C4 179°; C2-O3-C4-O5 68°; O3-C4-O5-C6 69°; C4-O5-C6-C7 156°	0.00
2	C1-C2-O3-C4 179°; C2-O3-C4-O5 -67°; O3-C4-O5-C6 -66°; C4-O5-C6-C7 -81°	0.07
3	C1-C2-O3-C4 -94°; C2-O3-C4-O5 69°; O3-C4-O5-C6 68°; C4-O5-C6-C7 156°	4.18
4	C1-C2-O3-C4 92°; C2-O3-C4-O5 -70°; O3-C4-O5-C6 -68°; C4-O5-C6-C7 -80°	4.26
5	C1-C2-O3-C4 -85°; C2-O3-C4-O5 -70°; O3-C4-O5-C6 -67°; C4-O5-C6-C7 -81°	4.61

### CCOCO[C@@H]1C[C@H]1C

conformer	shape	energy above the lowest (kJ/mol)
1	C1-C2-O3-C4 -180°; C2-O3-C4-O5 -68°; O3-C4-O5-C6 -67°; C4-O5-C6-C7 -80°	0.00
2	C1-C2-O3-C4 179°; C2-O3-C4-O5 66°; O3-C4-O5-C6 65°; C4-O5-C6-C7 150°	0.03
3	C1-C2-O3-C4 180°; C2-O3-C4-O5 -68°; O3-C4-O5-C6 -69°; C4-O5-C6-C7 161°	2.34
4	C1-C2-O3-C4 93°; C2-O3-C4-O5 -70°; O3-C4-O5-C6 -68°; C4-O5-C6-C7 -81°	4.14
5	C1-C2-O3-C4 85°; C2-O3-C4-O5 70°; O3-C4-O5-C6 66°; C4-O5-C6-C7 150°	4.56

### CCOCO[C@@H]1C[C@H]2NCC[C@@H]21

conformer	shape	energy above the lowest (kJ/mol)
1	C1-C2-O3-C4 -179°; C2-O3-C4-O5 67°; O3-C4-O5-C6 70°; C4-O5-C6-C7 175°	0.00
2	C1-C2-O3-C4 178°; C2-O3-C4-O5 67°; O3-C4-O5-C6 72°; C4-O5-C6-C7 -90°	2.91
3	C1-C2-O3-C4 175°; C2-O3-C4-O5 68°; O3-C4-O5-C6 73°; C4-O5-C6-C7 -91°	2.99
4	C1-C2-O3-C4 -82°; C2-O3-C4-O5 -67°; O3-C4-O5-C6 -67°; C4-O5-C6-C7 -82°	7.22

### CCOCO[C@@H]1Cc2c[nH]c(Cl)c2C[C@@]1(F)C(N)=O

conformer	shape	energy above the lowest (kJ/mol)
1	C1-C2-O3-C4 -180°; C2-O3-C4-O5 69°; O3-C4-O5-C6 68°; C4-O5-C6-C7 -110°; C14-C15-C17-N18 -114°	0.00
2	C1-C2-O3-C4 86°; C2-O3-C4-O5 71°; O3-C4-O5-C6 66°; C4-O5-C6-C7 -111°; C14-C15-C17-N18 -113°	4.71
3	C1-C2-O3-C4 -75°; C2-O3-C4-O5 85°; O3-C4-O5-C6 72°; C4-O5-C6-C7 -113°; C14-C15-C17-N18 -113°	7.71
4	C1-C2-O3-C4 179°; C2-O3-C4-O5 -177°; O3-C4-O5-C6 67°; C4-O5-C6-C7 -109°; C14-C15-C17-N18 -114°	10.46
5	C1-C2-O3-C4 -174°; C2-O3-C4-O5 -68°; O3-C4-O5-C6 171°; C4-O5-C6-C7 -113°; C14-C15-C17-N18 -115°	13.89

### CCOCO[C@@H]1Cc2c[nH]c(Cl)c2C[C@]1(F)C(N)=O

conformer	shape	energy above the lowest (kJ/mol)
1	C1-C2-O3-C4 -176°; C2-O3-C4-O5 69°; O3-C4-O5-C6 68°; C4-O5-C6-C7 -102°; C14-C15-C17-N18 139°	0.00
2	C1-C2-O3-C4 -174°; C2-O3-C4-O5 -69°; O3-C4-O5-C6 -107°; C4-O5-C6-C7 -162°; C14-C15-C17-N18 131°; hydrogen bond N18-H···O3 2.23 Å	1.00
3	C1-C2-O3-C4 83°; C2-O3-C4-O5 69°; O3-C4-O5-C6 67°; C4-O5-C6-C7 -127°; C14-C15-C17-N18 119°	2.11
4	C1-C2-O3-C4 84°; C2-O3-C4-O5 70°; O3-C4-O5-C6 69°; C4-O5-C6-C7 -126°; C14-C15-C17-N18 134°	3.06

### CCOCO[C@@H]1OCC[C@@H](NN)[C@@H]1[N+](=O)[O-]

conformer	shape	energy above the lowest (kJ/mol)
1	C1-C2-O3-C4 174°; C2-O3-C4-O5 -71°; O3-C4-O5-C6 -71°; C4-O5-C6-O7 -82°; C9-C10-N11-N12 -66°; O5 on C6 axial; N11 on C10 equatorial; N14 on C13 equatorial; hydrogen bond N11-H···O16 2.27 Å	0.00
2	C1-C2-O3-C4 -178°; C2-O3-C4-O5 67°; O3-C4-O5-C6 59°; C4-O5-C6-O7 -101°; C9-C10-N11-N12 72°; O5 on C6 axial; N11 on C10 equatorial; N14 on C13 equatorial	7.15
3	C1-C2-O3-C4 175°; C2-O3-C4-O5 -101°; O3-C4-O5-C6 82°; C4-O5-C6-O7 -80°; C9-C10-N11-N12 -67°; O5 on C6 axial; N11 on C10 equatorial; N14 on C13 equatorial; hydrogen bond N11-H···O15 2.27 Å	17.56
4	C1-C2-O3-C4 95°; C2-O3-C4-O5 -71°; O3-C4-O5-C6 -161°; C4-O5-C6-O7 -69°; C9-C10-N11-N12 -66°; O5 on C6 axial; N11 on C10 equatorial; N14 on C13 equatorial; hydrogen bond N11-H···O15 2.26 Å	19.92
5	C1-C2-O3-C4 174°; C2-O3-C4-O5 69°; O3-C4-O5-C6 -122°; C4-O5-C6-O7 -74°; C9-C10-N11-N12 -76°; O5 on C6 axial; N11 on C10 equatorial; N14 on C13 equatorial	23.44